Calculated isomers (gas phase, 298.15 K)

C8H14O2 (±0.5 kcal/mol):

{"isomer": "CC(=O)[C@@H]1CCCC[C@H]1O", "enthalpy_above_the_lowest_of_these_kcal_per_mol": 0.0}
{"isomer": "CC(C)C/C=C/C(=O)CO", "enthalpy_above_the_lowest_of_these_kcal_per_mol": 19.8}
{"isomer": "C=C(C)CC(=O)C[C@@H](C)O", "enthalpy_above_the_lowest_of_these_kcal_per_mol": 17.1}

C9H15NO (±0.2 kcal/mol):

{"isomer": "CC(=O)/C(=C/N(C)C)C1CC1", "enthalpy_above_the_lowest_of_these_kcal_per_mol": 0.0}
{"isomer": "CC(=O)/C(=C\\N(C)C)C1CC1", "enthalpy_above_the_lowest_of_these_kcal_per_mol": 1.7}

C7H17N2P (±0.2 kcal/mol):

{"isomer": "CN(/C=C/P(C)C)CCN", "enthalpy_above_the_lowest_of_these_kcal_per_mol": 0.0}
{"isomer": "CN(/C=C\\P(C)C)CCN", "enthalpy_above_the_lowest_of_these_kcal_per_mol": 3.9}

C10H14O3 (±0.2 kcal/mol):

{"isomer": "C=C(C)/C=C\\OCC(=C)C(=O)OC", "enthalpy_above_the_lowest_of_these_kcal_per_mol": 2.2}
{"isomer": "C=C(C)/C=C/OCC(=C)C(=O)OC", "enthalpy_above_the_lowest_of_these_kcal_per_mol": 0.0}

C14H13N3O2S2 (±0.3 kcal/mol):

{"isomer": "C[C@@H]1CSc2cc3ncoc3cc2[C@@H](Oc2ncns2)C1", "enthalpy_above_the_lowest_of_these_kcal_per_mol": 1.7}
{"isomer": "C[C@@H]1CSc2cc3ncoc3cc2[C@H](Oc2ncns2)C1", "enthalpy_above_the_lowest_of_these_kcal_per_mol": 0.0}

C16H18N4O2S (±0.3 kcal/mol):

{"isomer": "O/C(=C/c1cccc(OCN2CC[C@@H]3NC[C@@H]32)c1)c1ncsn1", "enthalpy_above_the_lowest_of_these_kcal_per_mol": 4.3}
{"isomer": "O/C(=C\\c1cccc(OCN2CC[C@@H]3NC[C@H]32)c1)c1ncsn1", "enthalpy_above_the_lowest_of_these_kcal_per_mol": 29.6}
{"isomer": "O/C(=C\\c1cccc(OCN2CC[C@@H]3NC[C@@H]32)c1)c1ncsn1", "enthalpy_above_the_lowest_of_these_kcal_per_mol": 0.0}

C12H18O2Si (±0.2 kcal/mol):

{"isomer": "COc1ccc(/C=C\\O[Si](C)(C)C)cc1", "enthalpy_above_the_lowest_of_these_kcal_per_mol": 0.0}
{"isomer": "COc1ccc(/C=C/O[Si](C)(C)C)cc1", "enthalpy_above_the_lowest_of_these_kcal_per_mol": 1.2}

C15H26BClO3S (±0.3 kcal/mol):

{"isomer": "CC(=O)[C@@H]1[C@@H](CSC2CCCC2)[C@H](B(O)O)[C@@H](C)C[C@@H]1Cl", "enthalpy_above_the_lowest_of_these_kcal_per_mol": 3.7}
{"isomer": "CC(=O)[C@@H]1[C@@H](CSC2CCCC2)[C@@H](B(O)O)[C@@H](C)C[C@@H]1Cl", "enthalpy_above_the_lowest_of_these_kcal_per_mol": 2.4}
{"isomer": "CC(=O)[C@@H]1[C@@H](CSC2CCCC2)[C@H](B(O)O)[C@H](C)C[C@@H]1Cl", "enthalpy_above_the_lowest_of_these_kcal_per_mol": 9.3}
{"isomer": "CC(=O)[C@@H]1[C@@H](CSC2CCCC2)[C@@H](B(O)O)[C@@H](C)C[C@H]1Cl", "enthalpy_above_the_lowest_of_these_kcal_per_mol": 0.0}